Calculated positions (Å) and forces (eV/Å, ±0.009), a distorted molecule. Atoms in the order of the SMILES, hydrogens last

CC(=O)[C@@H](Cl)CCc1ccc([N+](=O)[O-])cc1:

Energy above the relaxed shape: 1.814 eV

atom x y z Fx Fy Fz
C1 -0.422 1.594 3.736 1.602 -0.531 -2.696
C2 0.423 2.053 2.484 -0.078 0.293 1.346
O3 1.481 2.682 2.528 -1.845 -1.132 0.159
C4 -0.174 1.613 1.186 0.239 -0.238 -3.324
Cl5 -1.874 2.260 0.914 0.674 -0.079 0.491
C6 0.704 2.030 -0.088 1.089 0.937 3.787
C7 0.217 1.534 -1.362 -0.096 0.412 -3.203
C8 0.111 0.055 -1.418 -2.467 -1.245 0.094
C9 -1.158 -0.573 -1.409 0.856 -1.327 0.223
C10 -1.276 -1.997 -1.376 2.972 1.454 -0.426
C11 -0.082 -2.761 -1.424 -1.176 2.213 -0.060
N12 -0.283 -4.210 -1.413 10.165 3.408 0.121
O13 0.805 -4.816 -1.382 0.091 -0.287 0.047
O14 -1.282 -4.696 -1.443 -9.062 -3.641 -0.202
C15 1.218 -2.118 -1.501 -5.080 -2.186 0.757
C16 1.205 -0.791 -1.429 4.089 3.768 -1.032
H17 0.105 1.929 4.553 0.949 0.442 2.083
H18 -1.395 1.964 3.715 -1.504 1.066 -0.192
H19 -0.567 0.517 3.709 0.457 -0.169 0.061
H20 -0.334 0.522 1.099 0.196 0.469 0.600
H21 0.778 3.125 -0.044 -0.148 -0.212 -0.246
H22 1.749 1.705 0.165 -0.885 -0.033 -0.343
H23 -0.768 2.001 -1.608 0.698 -0.450 0.160
H24 0.931 1.846 -2.211 -0.933 -0.228 1.257
H25 -2.074 -0.024 -1.408 -0.267 0.540 0.028
H26 -2.220 -2.446 -1.376 -1.123 -0.706 0.077
H27 2.002 -2.752 -1.437 2.659 -1.432 -0.200
H28 2.250 -0.252 -1.574 -2.074 -1.105 0.633